## Isomers of C8H6ClN5OS, computed (gas phase, 298.15 K, from a machine-learned potential, ±3 kJ/mol)

| isomer | relative enthalpy (kJ/mol) |
| --- | --- |
| NC(=O)c1cc(Cl)ccc1Sc1nnn[nH]1 | 0.0 |
| Cl[C@@H]1Cc2c(ccnc2Oc2nnn[nH]2)S1 | 62.0 |